# Bonds broken and formed (calculated, isolated molecules, 298.15 K, bond dissociation enthalpies in kJ/mol, ±2 kJ/mol)

CC(C)CC=CC(=O)CC1CC1 + Cl → CC(C)CCl + C=CC(=O)CC1CC1
Broken: C-C in CC(C)CC=CC(=O)CC1CC1 425, Cl-H in Cl 431
Formed: C-Cl in CC(C)CCl 358, C-H in C=CC(=O)CC1CC1 462
ΔH = 856 - 820 = 36 kJ/mol

N#CCC1C=C1C(F)F + ClCl → Cl + N#CCC1C=C1C(F)(F)Cl
Broken: H-C in N#CCC1C=C1C(F)F 371, Cl-Cl in ClCl 242
Formed: H-Cl in Cl 431, C-Cl in N#CCC1C=C1C(F)(F)Cl 302
ΔH = 613 - 733 = -120 kJ/mol

O=CCC(Cl)Cc1cccs1 + O → O=CCC(Cl)C(O)c1cccs1 + [H][H]
Broken: C-H in O=CCC(Cl)Cc1cccs1 364, O-H in O 496
Formed: C-O in O=CCC(Cl)C(O)c1cccs1 341, H-H in [H][H] 435
ΔH = 860 - 776 = 84 kJ/mol